**Effects of one substituent (computed, isolated molecules)**

Length of the C:C bond

substituent	molecule	length of the C:C bond (Å)
fluoro	NC(=O)c1nc(F)cs1	1.364
trifluoromethyl	NC(=O)c1nc(C(F)(F)F)cs1	1.364
bromo	NC(=O)c1nc(Br)cs1	1.366
chloro	NC(=O)c1nc(Cl)cs1	1.366
benzyl	NC(=O)c1nc(Cc2ccccc2)cs1	1.369
hydroxy	NC(=O)c1nc(O)cs1	1.369
acetoxy	CC(=O)Oc1csc(C(N)=O)n1	1.370
tert-butyl	CC(C)(C)c1csc(C(N)=O)n1	1.370
carboxy	NC(=O)c1nc(C(=O)O)cs1	1.370
acetamido	CC(=O)Nc1csc(C(N)=O)n1	1.371
acetyl	CC(=O)c1csc(C(N)=O)n1	1.371
vinyl	C=Cc1csc(C(N)=O)n1	1.373

Length of the N:N bond

substituent	molecule	length of the N:N bond (Å)
carboxy	O=C(O)c1cc(C(F)(F)F)[nH]n1	1.330
cyano	N#Cc1cc(C(F)(F)F)[nH]n1	1.330
nitro	O=[N+]([O-])c1cc(C(F)(F)F)[nH]n1	1.330
trifluoromethyl	FC(F)(F)c1cc(C(F)(F)F)[nH]n1	1.331
ethynyl	C#Cc1cc(C(F)(F)F)[nH]n1	1.333
H	FC(F)(F)c1ccn[nH]1	1.337
ethyl	CCc1cc(C(F)(F)F)[nH]n1	1.339
bromo	FC(F)(F)c1cc(Br)n[nH]1	1.340
isopropyl	CC(C)c1cc(C(F)(F)F)[nH]n1	1.340
benzyl	FC(F)(F)c1cc(Cc2ccccc2)n[nH]1	1.341
methylthio	CSc1cc(C(F)(F)F)[nH]n1	1.345
dimethylamino	CN(C)c1cc(C(F)(F)F)[nH]n1	1.347